Enthalpies of homolysis, computed (isolated molecules, 298.15 K, ±1.9 kJ/mol):

FCC1=NCCO1:

bond	radicals formed	enthalpy of homolysis (kJ/mol)
C-H	FCC1=N[CH]CO1 + hydrogen atom, [H]	362.9
C-H	F[CH]C1=NCCO1 + hydrogen atom, [H]	382.0
C-H	FCC1=NC[CH]O1 + hydrogen atom, [H]	404.0
C-F	fluorine atom, [F] + [CH2]C1=NCCO1	420.5
C-C	[CH2]F + [C]1=NCCO1	443.6

N#CCC1=NCCO1:

bond	radicals formed	enthalpy of homolysis (kJ/mol)
C-H	N#C[CH]C1=NCCO1 + hydrogen atom, [H]	365.0
C-H	N#CCC1=N[CH]CO1 + hydrogen atom, [H]	367.8
C-H	N#CCC1=NC[CH]O1 + hydrogen atom, [H]	401.7
C-C	[CH2]C#N + [C]1=NCCO1	412.4
C-C	[C]#N + [CH2]C1=NCCO1	459.0

NC(=O)C1=NCCO1:

bond	radicals formed	enthalpy of homolysis (kJ/mol)
C-H	NC(=O)C1=N[CH]CO1 + hydrogen atom, [H]	353.8
C-H	NC(=O)C1=NC[CH]O1 + hydrogen atom, [H]	399.4
C-C	N[C]=O + [C]1=NCCO1	425.5
C-N	amino radical, [NH2] + O=[C]C1=NCCO1	436.7
N-H	[NH]C(=O)C1=NCCO1 + hydrogen atom, [H]	483.7

NC1=NCCO1:

bond	radicals formed	enthalpy of homolysis (kJ/mol)
C-H	NC1=N[CH]CO1 + hydrogen atom, [H]	373.0
C-H	NC1=NC[CH]O1 + hydrogen atom, [H]	401.1
N-H	[NH]C1=NCCO1 + hydrogen atom, [H]	414.6
C-N	amino radical, [NH2] + [C]1=NCCO1	476.0